Vibrations (calculated, isolated molecules, harmonic)

**CC(C)[C@H]1COC[C@@H]([N+](=O)[O-])C1, C8H15NO3**

Harmonic vibrations (cm^-1): 21, 40, 98, 127, 140, 232, 247, 254, 272, 300, 320, 335, 388, 424, 461, 524, 527, 592, 728, 757, 848, 881, 905, 929, 943, 967, 970, 976, 998, 1031, 1062, 1110, 1139, 1160, 1190, 1201, 1216, 1224, 1272, 1307, 1313, 1328, 1336, 1359, 1372, 1381, 1392, 1409, 1411, 1420, 1424, 1430, 1494, 1500, 1503, 1506, 1515, 1518, 1520, 1606, 2999, 3011, 3020, 3022, 3033, 3039, 3053, 3102, 3107, 3109, 3111, 3114, 3116, 3120, 3134
Zero-point energy: 147.2 kcal/mol
Entropy at 298.15 K (vibrations below 60 cm^-1 counted as 60): 453.0 J/(mol K)
Rotational constants (GHz): 1.438, 0.582, 0.495

**CC(C)[C@H]1COC[C@@H]1C(=O)c1cncnc1CCn1cccn1, C17H22N4O2**

Harmonic vibrations (cm^-1): 24, 29, 32, 47, 63, 68, 90, 96, 122, 132, 158, 179, 192, 208, 234, 262, 265, 287, 295, 318, 354, 360, 366, 401, 429, 438, 482, 509, 575, 605, 629, 668, 687, 690, 706, 741, 762, 772, 783, 797, 813, 840, 847, 897, 911, 928, 932, 932, 940, 949, 962, 973, 981, 986, 999, 1016, 1022, 1035, 1047, 1053, 1069, 1085, 1113, 1133, 1139, 1150, 1171, 1172, 1206, 1215, 1219, 1225, 1244, 1259, 1262, 1263, 1274, 1287, 1313, 1321, 1339, 1350, 1367, 1368, 1375, 1382, 1394, 1398, 1408, 1412, 1426, 1437, 1442, 1479, 1490, 1491, 1495, 1501, 1505, 1513, 1515, 1521, 1527, 1555, 1593, 1619, 1741, 3012, 3023, 3026, 3031, 3039, 3054, 3075, 3085, 3091, 3094, 3095, 3099, 3106, 3107, 3134, 3135, 3178, 3189, 3198, 3247, 3261, 3282
Zero-point energy: 237.7 kcal/mol
Entropy at 298.15 K (vibrations below 60 cm^-1 counted as 60): 628.9 J/(mol K)
Rotational constants (GHz): 0.401, 0.209, 0.187

**CC(C)[C@H]1COC[C@@H]1OCC1CCCCCC1, C15H28O2**

Harmonic vibrations (cm^-1): 26, 37, 49, 73, 76, 110, 141, 171, 184, 197, 228, 238, 259, 268, 296, 310, 325, 343, 345, 381, 407, 432, 438, 485, 506, 525, 576, 611, 728, 742, 804, 817, 848, 857, 875, 886, 891, 931, 934, 945, 972, 974, 983, 984, 1009, 1024, 1047, 1059, 1063, 1071, 1084, 1102, 1114, 1141, 1150, 1163, 1175, 1180, 1183, 1208, 1215, 1224, 1239, 1240, 1267, 1282, 1288, 1292, 1307, 1312, 1317, 1327, 1334, 1354, 1357, 1359, 1378, 1384, 1388, 1395, 1400, 1401, 1406, 1407, 1412, 1415, 1423, 1430, 1487, 1488, 1491, 1492, 1493, 1498, 1499, 1500, 1504, 1512, 1514, 1515, 1519, 2960, 2974, 2978, 2997, 3003, 3006, 3008, 3012, 3014, 3018, 3020, 3027, 3029, 3030, 3046, 3049, 3061, 3066, 3070, 3071, 3074, 3077, 3100, 3105, 3110, 3113, 3124, 3144
Zero-point energy: 260.7 kcal/mol
Entropy at 298.15 K (vibrations below 60 cm^-1 counted as 60): 562.1 J/(mol K)
Rotational constants (GHz): 0.953, 0.218, 0.191

**CC(C)[C@H]1COC[C@H]2CC[C@H](NC(=O)Nc3cccnc3)[C@H]21, C17H25N3O2**

Harmonic vibrations (cm^-1): 13, 18, 34, 53, 55, 82, 99, 122, 148, 172, 187, 193, 212, 236, 256, 262, 310, 330, 340, 349, 360, 397, 411, 414, 418, 447, 455, 479, 486, 512, 541, 599, 635, 637, 659, 694, 720, 762, 772, 816, 820, 858, 868, 896, 907, 916, 927, 934, 957, 961, 963, 974, 976, 987, 1002, 1023, 1031, 1037, 1050, 1069, 1072, 1096, 1109, 1135, 1139, 1145, 1157, 1179, 1181, 1203, 1208, 1216, 1226, 1238, 1253, 1261, 1281, 1286, 1299, 1305, 1319, 1327, 1329, 1350, 1352, 1359, 1363, 1364, 1381, 1391, 1403, 1406, 1413, 1421, 1433, 1441, 1492, 1493, 1499, 1504, 1508, 1510, 1513, 1520, 1522, 1527, 1565, 1633, 1639, 1763, 2966, 2978, 2995, 3006, 3027, 3030, 3039, 3041, 3065, 3068, 3088, 3097, 3098, 3099, 3104, 3116, 3117, 3123, 3131, 3132, 3182, 3205, 3253, 3602, 3624
Zero-point energy: 257.0 kcal/mol
Entropy at 298.15 K (vibrations below 60 cm^-1 counted as 60): 618.6 J/(mol K)
Rotational constants (GHz): 0.559, 0.132, 0.118